Isomers (calculated, isolated molecules, 298.15 K)

C15H26F3NO3 (±0.3 kcal/mol)

isomer,enthalpy above the lowest of these (kcal/mol)
COCO[C@]12[C@@H](CC[C@@](C)(C(C)C)CN1C(F)(F)F)[C@@H]2OC,0.0
COCO[C@]12[C@@H](CC[C@@](C)(C(C)C)CN1C(F)(F)F)[C@H]2OC,0.9

C15H12N2 (±0.3 kcal/mol)

isomer,enthalpy above the lowest of these (kcal/mol)
C(=C/c1cccc2ccccc12)/c1cnc[nH]1,0.0
C(=C\c1cccc2ccccc12)/c1cnc[nH]1,0.4

C10H11N5O5S (±0.9 kcal/mol)

isomer,enthalpy above the lowest of these (kcal/mol)
Nc1cc2nc(S(N)(=O)=O)c(C(=O)O)nc2c(CCO)n1,0.0
CCNS(=O)(=O)c1nonc1/C(O)=N/c1cccnc1O,73.3

C4H5N3OS2 (±0.2 kcal/mol)

isomer,enthalpy above the lowest of these (kcal/mol)
CSc1nnc(/C=N/O)s1,0.0
CSc1nnc(/C=N\O)s1,0.1

C12H11NO4 (±0.7 kcal/mol)

isomer,enthalpy above the lowest of these (kcal/mol)
CC(=O)O[C@H](Cc1ccc(C#N)cc1)C(=O)O,0.0
CC(=O)OCOC(=O)Cc1ccc(C#N)cc1,7.1

C16H15NO (±0.8 kcal/mol)

isomer,enthalpy above the lowest of these (kcal/mol)
N#Cc1ccc(C[C@H](O)Cc2ccccc2)cc1,0.0
N#Cc1ccc([C@H](O)CCc2ccccc2)cc1,1.5
N#C[C@](O)(CCc1ccccc1)c1ccccc1,4.8
Cc1ccc(CC(=C=O)c2ccc(N)cc2)cc1,11.0
Nc1ccc(C(=C=O)CCc2ccccc2)cc1,12.4
N#Cc1ccc([C@H]2CC[C@@H](c3ccco3)C2)cc1,14.4
Nc1ccc(C=C=CCOc2ccccc2)cc1,39.1
COc1ccc(CC#Cc2ccc(N)cc2)cc1,40.6
C(=C\[C@H]1C[C@H]1Oc1ccccc1)/c1ccncc1,40.8
C(/Oc1ccccc1)=C(\c1ccncc1)C1CC1,42.0
Nc1ccc(CC=C=COc2ccccc2)cc1,43.4
COc1ccc(CC=C=Cc2ccncc2)cc1,46.3